Calculated proton affinities of CC(=O)OC=C(c1ccc(C#N)cc1)C1CC1 (gas phase, 298.15 K, machine-learned potential, ±0.03 eV)

ion formed	atom	proton affinity (eV)
CC(=O)OC=C(c1ccc(C#[NH+])cc1)C1CC1	N	8.693
CC(=[OH+])OC=C(c1ccc(C#N)cc1)C1CC1	O	8.520
CC(=O)[OH+]C=C(c1ccc(C#N)cc1)C1CC1	O	7.781